## Computed conformers of C=CCNC(=O)[C@@H](CC)CN (isolated molecules, atoms numbered as in the SMILES, hydrogens last, machine-learned potential, ±0.1 kcal/mol)

conformer: shape | ΔE (kcal/mol)
- 1: C1-C2-C3-N4 -6°; C2-C3-N4-C5 113°; C3-N4-C5-O6 1°; N4-C5-C7-C8 124°; C5-C7-C8-C9 -62° | 0.00
- 2: C1-C2-C3-N4 120°; C2-C3-N4-C5 130°; C3-N4-C5-O6 -2°; N4-C5-C7-C8 120°; C5-C7-C8-C9 -62° | 0.07
- 3: C1-C2-C3-N4 108°; C2-C3-N4-C5 -81°; C3-N4-C5-O6 -11°; N4-C5-C7-C8 174°; C5-C7-C8-C9 -70°; hydrogen bond N4-H···N11 2.09 Å | 0.60
- 4: C1-C2-C3-N4 120°; C2-C3-N4-C5 137°; C3-N4-C5-O6 -1°; N4-C5-C7-C8 96°; C5-C7-C8-C9 -177° | 0.77
- 5: C1-C2-C3-N4 121°; C2-C3-N4-C5 101°; C3-N4-C5-O6 6°; N4-C5-C7-C8 75°; C5-C7-C8-C9 54° | 1.03